Molecules in contact (computed, gas phase, best geometry found, against the relaxed molecules far apart, ±0.4 kJ/mol)

pair: energy gained on contact (kJ/mol), closest contact
C#CCCCO with c1ccoc1 (furan): 12.7, H···O 2.68 Å
C=C=CC#N with COC=O (methyl formate): 22.0, H···O 2.29 Å
NC(=S)CCO with CCl (chloromethane): 20.4, H···Cl 2.50 Å
CSC[N+](=O)[O-] with Clc1ccccc1 (chlorobenzene): 21.1, H···H 2.77 Å
C#C/C=C/C[SiH3] with F (hydrogen fluoride): 24.5, C···H 2.16 Å
NC=C=CCN with Oc1ccccc1 (phenol): 40.2, N···H 1.93 Å
CC(C)CS with O (water): 17.4, H···H 2.45 Å
CC[SiH3] with Fc1ccccc1 (fluorobenzene): 15.4, H···C 2.87 Å

23
C#CCCCO and c1ccoc1, energy gained on contact 12.7 kJ/mol
C -2.212 -0.246 -2.598
C -1.094 -0.334 -2.153
C 0.257 -0.415 -1.604
C 0.679 0.877 -0.904
C 2.063 0.766 -0.309
O 2.983 0.541 -1.373
H -3.191 -0.175 -3.001
H 0.301 -1.241 -0.891
H 0.961 -0.641 -2.403
H 0.659 1.702 -1.617
H -0.029 1.111 -0.108
H 2.092 -0.063 0.406
H 2.311 1.686 0.225
H 3.862 0.451 -1.003
C -1.580 -1.109 1.330
C -0.407 -1.196 2.148
C -0.240 0.032 2.696
O -1.220 0.878 2.284
C -2.026 0.164 1.451
H -2.022 -1.879 0.724
H 0.220 -2.056 2.308
H 0.485 0.447 3.372
H -2.851 0.700 1.021

16
C=C=CC#N and COC=O, energy gained on contact 22.0 kJ/mol
C -2.035 0.877 3.623
C -1.432 0.621 2.497
C -0.829 0.353 1.362
C -0.023 1.331 0.698
N 0.637 2.098 0.135
H -3.035 1.288 3.632
H -1.545 0.689 4.567
H -0.915 -0.610 0.876
C 1.906 -0.133 -2.201
O 1.204 -1.176 -2.903
C 0.211 -1.735 -2.225
O -0.127 -1.446 -1.107
H 1.237 0.695 -1.985
H 2.309 -0.518 -1.269
H 2.701 0.175 -2.868
H -0.263 -2.509 -2.833

18
NC(=S)CCO and CCl, energy gained on contact 20.4 kJ/mol
N 0.169 1.246 1.321
C 0.455 1.401 0.024
S 1.799 2.198 -0.508
C -0.514 0.758 -0.946
C -1.919 0.490 -0.428
O -1.948 -0.412 0.675
H -0.623 0.684 1.604
H 0.783 1.666 1.996
H -0.067 -0.182 -1.280
H -0.564 1.398 -1.825
H -2.377 1.410 -0.068
H -2.532 0.109 -1.246
H -1.499 -1.223 0.413
C 1.896 -1.822 0.054
Cl 0.405 -2.807 0.057
H 1.746 -0.969 0.704
H 2.702 -2.448 0.415
H 2.087 -1.496 -0.962